Conformers, computed (isolated molecules, atoms numbered as in the SMILES, hydrogens last, machine-learned potential, ±0.4 kJ/mol):

CS(=O)(=O)COc1ccccc1:

conformer: shape | relative energy (kJ/mol)
- 1: C1-S2-C5-O6 54°; S2-C5-O6-C7 101°; C5-O6-C7-C8 -28° | 0.00
- 2: C1-S2-C5-O6 53°; S2-C5-O6-C7 97°; C5-O6-C7-C8 -20° | 0.15
- 3: C1-S2-C5-O6 56°; S2-C5-O6-C7 174°; C5-O6-C7-C8 -177° | 3.90
- 4: C1-S2-C5-O6 82°; S2-C5-O6-C7 -73°; C5-O6-C7-C8 118° | 7.23

C=C[C@H](CC(=O)O)OC/C=C/C(C)(C)C:

- 1: C1-C2-C3-C4 -122°; C2-C3-C4-C5 172°; C3-C4-C5-O6 -29°; C4-C5-O7-H22 178°; C2-C3-O8-C9 -79° | 0.00
- 2: C1-C2-C3-C4 -120°; C2-C3-C4-C5 175°; C3-C4-C5-O6 -43°; C4-C5-O7-H22 178°; C2-C3-O8-C9 -74° | 0.63
- 3: C1-C2-C3-C4 -121°; C2-C3-C4-C5 -178°; C3-C4-C5-O6 133°; C4-C5-O7-H22 -180°; C2-C3-O8-C9 -74° | 2.06
- 4: C1-C2-C3-C4 -117°; C2-C3-C4-C5 61°; C3-C4-C5-O6 -124°; C4-C5-O7-H22 -180°; C2-C3-O8-C9 -69° | 3.92
- 5: C1-C2-C3-C4 -102°; C2-C3-C4-C5 70°; C3-C4-C5-O6 30°; C4-C5-O7-H22 -177°; C2-C3-O8-C9 -95° | 5.14

CO[C@H]1S[C@](F)(Cl)NC[C@@H]1C:

- 1: C1-O2-C3-S4 64°; O2 on C3 axial; F6 on C5 axial; Cl7 on C5 equatorial; C11 on C10 axial | 0.00
- 2: C1-O2-C3-S4 76°; O2 on C3 equatorial; F6 on C5 equatorial; Cl7 on C5 axial; C11 on C10 equatorial | 4.00
- 3: C1-O2-C3-S4 63° | 6.00
- 4: C1-O2-C3-S4 79° | 12.75
- 5: C1-O2-C3-S4 -62° | 15.66

CC(=O)N[C@](O)(C#N)COC(C)=O:

- 1: C1-C2-N4-C5 179°; C2-N4-C5-O6 51°; N4-C5-O6-H18 -52°; N4-C5-C9-O10 77°; C5-C9-O10-C11 -87°; hydrogen bond N4-H···O13 1.97 Å; hydrogen bond O6-H···O3 1.93 Å | 0.00
- 2: C1-C2-N4-C5 171°; C2-N4-C5-O6 53°; N4-C5-O6-H18 -53°; N4-C5-C9-O10 54°; C5-C9-O10-C11 174°; hydrogen bond O6-H···O3 1.92 Å | 10.16
- 3: C1-C2-N4-C5 -174°; C2-N4-C5-O6 51°; N4-C5-O6-H18 -57°; N4-C5-C9-O10 -54°; C5-C9-O10-C11 -112°; hydrogen bond O6-H···O3 2.03 Å | 15.92
- 4: C1-C2-N4-C5 -173°; C2-N4-C5-O6 52°; N4-C5-O6-H18 -57°; N4-C5-C9-O10 -52°; C5-C9-O10-C11 -175°; hydrogen bond O6-H···O3 2.03 Å | 16.13
- 5: C1-C2-N4-C5 -170°; C2-N4-C5-O6 -45°; N4-C5-O6-H18 47°; N4-C5-C9-O10 -72°; C5-C9-O10-C11 94°; hydrogen bond O6-H···O3 1.87 Å | 16.33

C[C@H]1C[C@H]([N+](=O)[O-])C[C@H]1C(F)(F)F:

- 1: C3-C4-N5-O6 127°; C8-C9-C10-F11 -177° | 0.00
- 2: C3-C4-N5-O6 -70°; C8-C9-C10-F11 -68° | 0.23

C[C@H]1C[C@@H]([N+](=O)[O-])C[C@@H]1C(F)(F)F:

- 1: C3-C4-N5-O6 -113°; C8-C9-C10-F11 56° | 0.00
- 2: C3-C4-N5-O6 -112°; C8-C9-C10-F11 178° | 1.69
- 3: C3-C4-N5-O6 -116°; C8-C9-C10-F11 63° | 3.40